Calculated bond lengths and angles (gas phase, atoms numbered as in the SMILES, hydrogens last)

CS(=O)(=O)c1coc(S)n1:

| bond | length (Å) |
| --- | --- |
| C1-S2 | 1.761 |
| S2=O3 | 1.428 |
| S2=O4 | 1.432 |
| S2-C5 | 1.749 |
| C5:C6 | 1.348 |
| C6:O7 | 1.366 |
| O7:C8 | 1.356 |
| C8-S9 | 1.738 |
| C8:N10 | 1.291 |
| N10:C5 | 1.391 |

| angle | value (degrees) |
| --- | --- |
| C1-S2-O3 | 108.1 |
| C1-S2-O4 | 109.3 |
| C1-S2-C5 | 102.6 |
| O3-S2-O4 | 120.8 |
| O3-S2-C5 | 108.8 |
| O4-S2-C5 | 105.8 |
| S2-C5-C6 | 126.2 |
| S2-C5-N10 | 123.5 |
| C6-C5-N10 | 110.3 |
| C5-C6-O7 | 107.2 |
| C6-O7-C8 | 104.3 |
| O7-C8-S9 | 115.5 |
| O7-C8-N10 | 115.1 |
| S9-C8-N10 | 129.4 |

CS(=O)(=O)c1nc(C(N)=O)co1:

| bond | length (Å) |
| --- | --- |
| C1-S2 | 1.757 |
| S2=O3 | 1.427 |
| S2=O4 | 1.427 |
| S2-C5 | 1.778 |
| C5:N6 | 1.289 |
| N6:C7 | 1.394 |
| C7-C8 | 1.481 |
| C8-N9 | 1.351 |
| C8=O10 | 1.216 |
| C7:C11 | 1.352 |
| C11:O12 | 1.363 |
| O12:C5 | 1.344 |

| angle | value (degrees) |
| --- | --- |
| C1-S2-O3 | 109.5 |
| C1-S2-O4 | 109.5 |
| C1-S2-C5 | 100.9 |
| O3-S2-O4 | 120.7 |
| O3-S2-C5 | 107.2 |
| O4-S2-C5 | 107.3 |
| S2-C5-N6 | 127.5 |
| S2-C5-O12 | 117.1 |
| N6-C5-O12 | 115.5 |
| C5-N6-C7 | 103.5 |
| N6-C7-C8 | 123.6 |
| N6-C7-C11 | 108.9 |
| C8-C7-C11 | 127.5 |
| C7-C8-N9 | 113.9 |

CS(=O)(=O)c1nc(C2CC2)co1:

| bond | length (Å) |
| --- | --- |
| C1-S2 | 1.758 |
| S2=O3 | 1.428 |
| S2=O4 | 1.428 |
| S2-C5 | 1.774 |
| C5:N6 | 1.289 |
| N6:C7 | 1.397 |
| C7-C8 | 1.466 |
| C8-C9 | 1.508 |
| C9-C10 | 1.497 |
| C7:C11 | 1.353 |
| C11:O12 | 1.372 |
| O12:C5 | 1.338 |
| C10-C8 | 1.508 |

| angle | value (degrees) |
| --- | --- |
| C1-S2-O3 | 109.3 |
| C1-S2-O4 | 109.4 |
| C1-S2-C5 | 101.0 |
| O3-S2-O4 | 120.4 |
| O3-S2-C5 | 107.5 |
| O4-S2-C5 | 107.5 |
| S2-C5-N6 | 126.9 |
| S2-C5-O12 | 117.1 |
| N6-C5-O12 | 116.0 |
| C5-N6-C7 | 103.8 |
| N6-C7-C8 | 121.8 |
| N6-C7-C11 | 108.2 |
| C8-C7-C11 | 130.0 |
| C7-C8-C9 | 118.9 |

CS(=O)(=O)c1nc(CN)co1:

| bond | length (Å) |
| --- | --- |
| C1-S2 | 1.758 |
| S2=O3 | 1.428 |
| S2=O4 | 1.428 |
| S2-C5 | 1.774 |
| C5:N6 | 1.290 |
| N6:C7 | 1.395 |
| C7-C8 | 1.489 |
| C8-N9 | 1.459 |
| C7:C10 | 1.352 |
| C10:O11 | 1.372 |
| O11:C5 | 1.339 |

| angle | value (degrees) |
| --- | --- |
| C1-S2-O3 | 109.4 |
| C1-S2-O4 | 109.4 |
| C1-S2-C5 | 100.9 |
| O3-S2-O4 | 120.3 |
| O3-S2-C5 | 107.4 |
| O4-S2-C5 | 107.7 |
| S2-C5-N6 | 126.8 |
| S2-C5-O11 | 117.3 |
| N6-C5-O11 | 115.9 |
| C5-N6-C7 | 103.6 |
| N6-C7-C8 | 122.0 |
| N6-C7-C10 | 108.6 |
| C8-C7-C10 | 129.4 |
| C7-C8-N9 | 109.7 |

CS(=O)(=O)c1nc(CO)co1:

| bond | length (Å) |
| --- | --- |
| C1-S2 | 1.757 |
| S2=O3 | 1.427 |
| S2=O4 | 1.428 |
| S2-C5 | 1.776 |
| C5:N6 | 1.289 |
| N6:C7 | 1.397 |
| C7-C8 | 1.488 |
| C8-O9 | 1.416 |
| C7:C10 | 1.350 |
| C10:O11 | 1.369 |
| O11:C5 | 1.341 |

| angle | value (degrees) |
| --- | --- |
| C1-S2-O3 | 109.5 |
| C1-S2-O4 | 109.4 |
| C1-S2-C5 | 100.9 |
| O3-S2-O4 | 120.5 |
| O3-S2-C5 | 107.4 |
| O4-S2-C5 | 107.3 |
| S2-C5-N6 | 127.3 |
| S2-C5-O11 | 117.0 |
| N6-C5-O11 | 115.7 |
| C5-N6-C7 | 103.7 |
| N6-C7-C8 | 120.6 |
| N6-C7-C10 | 108.4 |
| C8-C7-C10 | 131.0 |
| C7-C8-O9 | 111.8 |

CS(=O)(=O)c1nc(Cc2ccccc2)co1:

| bond | length (Å) |
| --- | --- |
| C1-S2 | 1.757 |
| S2=O3 | 1.428 |
| S2=O4 | 1.428 |
| S2-C5 | 1.775 |
| C5:N6 | 1.289 |
| N6:C7 | 1.396 |
| C7-C8 | 1.492 |
| C8-C9 | 1.510 |
| C9:C10 | 1.394 |
| C10:C11 | 1.390 |
| C11:C12 | 1.391 |
| C12:C13 | 1.390 |
| C13:C14 | 1.391 |
| C7:C15 | 1.352 |
| C15:O16 | 1.370 |
| O16:C5 | 1.340 |
| C14:C9 | 1.393 |

| angle | value (degrees) |
| --- | --- |
| C1-S2-O3 | 109.3 |
| C1-S2-O4 | 109.6 |
| C1-S2-C5 | 100.8 |
| O3-S2-O4 | 120.4 |
| O3-S2-C5 | 107.5 |
| O4-S2-C5 | 107.5 |
| S2-C5-N6 | 126.8 |
| S2-C5-O16 | 117.3 |
| N6-C5-O16 | 115.9 |
| C5-N6-C7 | 103.8 |
| N6-C7-C8 | 121.7 |
| N6-C7-C15 | 108.2 |
| C8-C7-C15 | 130.0 |
| C7-C8-C9 | 112.1 |